## Effects of one substituent (calculated, isolated molecules, 298.15 K, ±0.5 kcal/mol)

### Bond dissociation enthalpy

{"substituent": "methoxycarbonyl", "molecule": "COC(=O)CCC(C)Cl", "product": "COC(=O)CC[C](C)Cl + [H]", "bond_dissociation_enthalpy_kcal_per_mol": 97.5}
{"substituent": "cyclopropyl", "molecule": "CC(Cl)CCC1CC1", "product": "C[C](Cl)CCC1CC1 + [H]", "bond_dissociation_enthalpy_kcal_per_mol": 96.7}
{"substituent": "bromo", "molecule": "CC(Cl)CCBr", "product": "C[C](Cl)CCBr + [H]", "bond_dissociation_enthalpy_kcal_per_mol": 97.2}
{"substituent": "dimethylamino", "molecule": "CC(Cl)CCN(C)C", "product": "C[C](Cl)CCN(C)C + [H]", "bond_dissociation_enthalpy_kcal_per_mol": 96.4}
{"substituent": "aminomethyl", "molecule": "CC(Cl)CCCN", "product": "C[C](Cl)CCCN + [H]", "bond_dissociation_enthalpy_kcal_per_mol": 96.3}
{"substituent": "ethyl", "molecule": "CCCCC(C)Cl", "product": "CCCC[C](C)Cl + [H]", "bond_dissociation_enthalpy_kcal_per_mol": 96.3}
{"substituent": "benzyl", "molecule": "CC(Cl)CCCc1ccccc1", "product": "C[C](Cl)CCCc1ccccc1 + [H]", "bond_dissociation_enthalpy_kcal_per_mol": 95.5}
{"substituent": "hydroxy", "molecule": "CC(Cl)CCO", "product": "C[C](Cl)CCO + [H]", "bond_dissociation_enthalpy_kcal_per_mol": 96.5}

### Proton affinity

{"substituent": "propynyl", "molecule": "CC#CCC(=O)OCCO", "product": "CC#CCC(=O)[OH+]CCO", "proton_affinity_kcal_per_mol": 190.7}
{"substituent": "ethyl", "molecule": "CCCC(=O)OCCO", "product": "CCCC(=O)[OH+]CCO", "proton_affinity_kcal_per_mol": 186.8}
{"substituent": "phenyl", "molecule": "O=C(Cc1ccccc1)OCCO", "product": "O=C(Cc1ccccc1)[OH+]CCO", "proton_affinity_kcal_per_mol": 192.0}
{"substituent": "H", "molecule": "CC(=O)OCCO", "product": "CC(=O)[OH+]CCO", "proton_affinity_kcal_per_mol": 183.9}
{"substituent": "cyanomethyl", "molecule": "N#CCCC(=O)OCCO", "product": "N#CCCC(=O)[OH+]CCO", "proton_affinity_kcal_per_mol": 183.3}
{"substituent": "benzyl", "molecule": "O=C(CCc1ccccc1)OCCO", "product": "O=C(CCc1ccccc1)[OH+]CCO", "proton_affinity_kcal_per_mol": 190.6}
{"substituent": "bromo", "molecule": "O=C(CBr)OCCO", "product": "O=C(CBr)[OH+]CCO", "proton_affinity_kcal_per_mol": 183.6}
{"substituent": "fluoro", "molecule": "O=C(CF)OCCO", "product": "O=C(CF)[OH+]CCO", "proton_affinity_kcal_per_mol": 182.0}